# Bond dissociation enthalpies of CC(C)(C)C1CCN(C(=O)O)C1 (calculated, isolated molecules, 298.15 K, machine-learned potential, ±2 kJ/mol)

bond	radicals formed	bond dissociation enthalpy (kJ/mol)
C-C	C[C](C)C + O=C(O)N1C[CH]CC1	354
C-C	[CH3] + C[C](C)C1CCN(C(=O)O)C1	363
C-H	CC(C)(C)C1[CH]N(C(=O)O)CC1 + [H]	384
C-H	CC(C)(C)C1C[CH]N(C(=O)O)C1 + [H]	387
C-H	CC(C)(C)[C]1CCN(C(=O)O)C1 + [H]	404
C-N	CC(C)(C)C1CC[N]C1 + O=[C]O	404
C-H	CC(C)(C)C1[CH]CN(C(=O)O)C1 + [H]	410
C-H	[CH2]C(C)(C)C1CCN(C(=O)O)C1 + [H]	426
O-H	CC(C)(C)C1CCN(C([O])=O)C1 + [H]	455
C-O	CC(C)(C)C1CCN([C]=O)C1 + [OH]	455